Conformers, computed (isolated molecules, atoms numbered as in the SMILES, hydrogens last, from a machine-learned potential, ±0.4 kJ/mol):

NN[C@H]1CN[C@](/N=C\c2nsc(C(O)(F)F)c2Cl)(C(F)(F)F)O1

conformer: shape | ΔE (kJ/mol)
- 1: H24-N1-N2-C3 -29°; N1-N2-C3-C4 -68°; N5-C6-N7-C8 -59°; N7-C8-C9-N10 47°; S11-C12-C13-O14 -118°; hydrogen bond N5-H···N10 2.02 Å | 0.00
- 2: H24-N1-N2-C3 86°; N1-N2-C3-C4 -69°; N5-C6-N7-C8 -23°; N7-C8-C9-N10 -78°; S11-C12-C13-O14 120° | 2.28
- 3: H24-N1-N2-C3 -81°; N1-N2-C3-C4 -169°; N5-C6-N7-C8 150°; N7-C8-C9-N10 -73°; S11-C12-C13-O14 -120°; hydrogen bond N1-H···N10 2.22 Å | 2.81

NN[C@H]1CN[C@@](/N=C\c2nsc(C(O)(F)F)c2Cl)(C(F)(F)F)O1

- 1: H24-N1-N2-C3 -30°; N1-N2-C3-C4 -67°; N5-C6-N7-C8 -139°; N7-C8-C9-N10 -87°; S11-C12-C13-O14 -125° | 0.00
- 2: H24-N1-N2-C3 -80°; N1-N2-C3-C4 -58°; N5-C6-N7-C8 -115°; N7-C8-C9-N10 99°; S11-C12-C13-O14 -114° | 0.89
- 3: H24-N1-N2-C3 160°; N1-N2-C3-C4 -59°; N5-C6-N7-C8 -108°; N7-C8-C9-N10 100°; S11-C12-C13-O14 7° | 3.40
- 4: H24-N1-N2-C3 -85°; N1-N2-C3-C4 -177°; N5-C6-N7-C8 -72°; N7-C8-C9-N10 -94°; S11-C12-C13-O14 120° | 9.75
- 5: H24-N1-N2-C3 161°; N1-N2-C3-C4 -58°; N5-C6-N7-C8 -63°; N7-C8-C9-N10 -95°; S11-C12-C13-O14 118° | 14.29

CCO[C@H]1[C@H](S)[C@]2(CNC3CCCC3)CC[C@]2(/C=N/O)[C@H]1P(C)C

- 1: C1-C2-O3-C4 175°; C2-O3-C4-C5 76°; C4-C5-S6-H32 -52°; C5-C7-C8-N9 45°; C7-C8-N9-C10 175° | 0.00
- 2: C1-C2-O3-C4 -178°; C2-O3-C4-C5 82°; C4-C5-S6-H32 69°; C5-C7-C8-N9 -79°; C7-C8-N9-C10 79° | 13.07
- 3: C1-C2-O3-C4 82°; C2-O3-C4-C5 79°; C4-C5-S6-H32 177°; C5-C7-C8-N9 -64°; C7-C8-N9-C10 -177° | 16.82
- 4: C1-C2-O3-C4 180°; C2-O3-C4-C5 76°; C4-C5-S6-H32 78°; C5-C7-C8-N9 43°; C7-C8-N9-C10 -174°; hydrogen bond N9-H···N19 2.13 Å | 17.80
- 5: C1-C2-O3-C4 -177°; C2-O3-C4-C5 109°; C4-C5-S6-H32 155°; C5-C7-C8-N9 54°; C7-C8-N9-C10 -166°; hydrogen bond N9-H···N19 2.22 Å | 19.17

CCO[C@H]1[C@H](S)[C@]2(CNC3CCCC3)CC[C@]2(/C=N/O)[C@@H]1P(C)C

- 1: C1-C2-O3-C4 180°; C2-O3-C4-C5 130°; C4-C5-S6-H32 60°; C5-C7-C8-N9 -73°; C7-C8-N9-C10 -173° | 0.00
- 2: C1-C2-O3-C4 170°; C2-O3-C4-C5 88°; C4-C5-S6-H32 -170°; C5-C7-C8-N9 55°; C7-C8-N9-C10 155° | 2.72
- 3: C1-C2-O3-C4 174°; C2-O3-C4-C5 95°; C4-C5-S6-H32 84°; C5-C7-C8-N9 55°; C7-C8-N9-C10 -110° | 5.84
- 4: C1-C2-O3-C4 179°; C2-O3-C4-C5 128°; C4-C5-S6-H32 -75°; C5-C7-C8-N9 -77°; C7-C8-N9-C10 178° | 15.87
- 5: C1-C2-O3-C4 80°; C2-O3-C4-C5 104°; C4-C5-S6-H32 173°; C5-C7-C8-N9 -64°; C7-C8-N9-C10 176° | 17.13